Calculated positions (Å), relaxed molecules. Atoms in the order of the SMILES, hydrogens last

# CO[C@H]1O[C@H]1NC(C)=O

atom,x (Å),y (Å),z (Å)
C1,-2.22,0.21,2.21
O2,-1.64,0.05,0.92
C3,-1.13,1.23,0.44
O4,0.13,1.63,0.95
C5,0.04,1.13,-0.41
N6,0.58,-0.15,-0.65
C7,1.67,-0.32,-1.46
C8,2.13,-1.75,-1.61
O9,2.21,0.60,-2.04
H10,-2.62,-0.76,2.50
H11,-1.46,0.53,2.93
H12,-3.03,0.94,2.18
H13,-1.87,2.02,0.34
H14,0.27,1.85,-1.18
H15,0.19,-0.92,-0.14
H16,1.75,-2.40,-0.82
H17,3.21,-1.77,-1.60
H18,1.79,-2.12,-2.57

# CO/C(Cc1ccc(OC)cc1)=N/CCN

atom,x (Å),y (Å),z (Å)
C1,-0.15,2.46,-3.25
O2,0.87,1.91,-2.41
C3,0.64,1.99,-1.08
C4,1.76,1.33,-0.32
C5,1.37,-0.05,0.16
C6,1.48,-0.40,1.51
C7,1.08,-1.65,1.96
C8,0.54,-2.58,1.06
O9,0.17,-3.77,1.60
C10,-0.42,-4.71,0.72
C11,0.43,-2.25,-0.29
C12,0.84,-0.99,-0.72
N13,-0.42,2.54,-0.65
C14,-0.69,2.57,0.77
C15,-2.03,1.88,1.06
N16,-2.08,0.47,0.72
H17,0.20,2.29,-4.27
H18,-1.10,1.95,-3.08
H19,-0.27,3.52,-3.05
H20,2.04,1.95,0.53
H21,2.62,1.27,-0.99
H22,1.89,0.31,2.21
H23,1.17,-1.93,3.00
H24,0.27,-5.00,-0.07
H25,-0.67,-5.57,1.33
H26,-1.33,-4.30,0.27
H27,0.02,-2.95,-1.00
H28,0.75,-0.74,-1.77
H29,-0.77,3.62,1.07
H30,0.09,2.11,1.38
H31,-2.81,2.40,0.50
H32,-2.25,1.99,2.12
H33,-1.86,0.36,-0.26
H34,-1.37,-0.04,1.22

# COC(C#N)(CCc1ccccc1)OC

atom,x (Å),y (Å),z (Å)
C1,3.99,-1.35,-0.44
O2,2.88,-0.47,-0.29
C3,1.63,-1.08,-0.38
C4,1.49,-1.78,-1.69
N5,1.38,-2.26,-2.73
C6,0.60,0.04,-0.28
C7,-0.84,-0.47,-0.32
C8,-1.81,0.67,-0.19
C9,-2.18,1.42,-1.31
C10,-3.05,2.50,-1.19
C11,-3.55,2.85,0.06
C12,-3.19,2.11,1.18
C13,-2.33,1.03,1.05
O14,1.46,-2.10,0.57
C15,1.52,-1.65,1.92
H16,3.98,-1.82,-1.42
H17,4.87,-0.73,-0.34
H18,3.98,-2.12,0.33
H19,0.79,0.58,0.65
H20,0.78,0.73,-1.10
H21,-1.00,-1.19,0.48
H22,-1.01,-1.00,-1.26
H23,-1.80,1.15,-2.29
H24,-3.33,3.07,-2.06
H25,-4.22,3.69,0.16
H26,-3.59,2.38,2.15
H27,-2.06,0.45,1.93
H28,0.62,-1.10,2.20
H29,1.59,-2.55,2.53
H30,2.39,-1.02,2.09

# CC#C/C=C\C(=O)OCP(C)C

atom,x (Å),y (Å),z (Å)
C1,-1.59,-2.53,-0.74
C2,-1.88,-1.25,-0.10
C3,-2.08,-0.18,0.43
C4,-2.48,1.03,1.05
C5,-1.73,2.11,1.33
C6,-0.29,2.33,1.07
O7,0.28,3.35,1.37
O8,0.31,1.29,0.46
C9,1.71,1.48,0.20
P10,2.45,-0.01,-0.59
C11,1.24,-0.26,-1.95
C12,1.87,-1.29,0.59
H13,-0.61,-2.90,-0.42
H14,-2.34,-3.27,-0.49
H15,-1.57,-2.41,-1.82
H16,-3.52,1.08,1.34
H17,-2.19,2.96,1.82
H18,1.84,2.35,-0.46
H19,2.24,1.70,1.13
H20,1.44,-1.22,-2.43
H21,0.21,-0.25,-1.58
H22,1.36,0.52,-2.70
H23,2.42,-1.19,1.52
H24,0.80,-1.20,0.79
H25,2.09,-2.27,0.17